Tautomers (computed, isolated molecules, 298.15 K, ±2 kJ/mol)

| tautomer A | tautomer B | ΔH (A to B) (kJ/mol) | ΔG (A to B) (kJ/mol) | B at equilibrium (%) |
| --- | --- | --- | --- | --- |
| C=C(O)c1cc(N(C)C)n[nH]1 | CC(=O)c1cc(N(C)C)n[nH]1 | -55 | -57 | >99 |
| C=C(O)c1cc(N(C)C)[nH]n1 | CC(=O)c1cc(N(C)C)n[nH]1 | -54 | -57 | >99 |
| CC(=O)c1cc(N(C)C)[nH]n1 | CC(=O)c1cc(N(C)C)n[nH]1 | -11 | -11 | 99 |
| C=C(O)C1C=C(N(C)C)N=N1 | CC(=O)c1cc(N(C)C)n[nH]1 | -170 | -173 | >99 |